## Reaction thermochemistry, computed (isolated molecules, 298.15 K, machine-learned potential, ±0.8 kcal/mol)

| reaction | reaction enthalpy (kcal/mol) | ΔG (kcal/mol) |
| --- | --- | --- |
| C=CC(=O)OCc1ccc(C)cc1 + nitric acid (O[N+](=O)[O-]) ⇌ C=CC(=O)OCc1ccc(C)c([N+](=O)[O-])c1 + water (O) | -28.7 | -26.3 |
| C=Cc1cnc(C(C)=O)cn1 + hydrogen bromide (Br) ⇌ CC(=O)c1cnc(CCBr)cn1 | -15.3 | -4.4 |
| CS(=O)C=Cc1ccccc1 + water (O) ⇌ CS(=O)CC(O)c1ccccc1 | -10.7 | 1.2 |
| CN(C)c1ccc2cccc(F)c2c1 + nitric acid (O[N+](=O)[O-]) ⇌ CN(C)c1ccc2cccc(F)c2c1[N+](=O)[O-] + water (O) | -20.3 | -18.5 |